**Tautomers, calculated (gas phase, 298.15 K, machine-learned potential, ±0.3 kcal/mol)**

tautomer A	tautomer B	ΔH (A to B) (kcal/mol)	ΔG (A to B) (kcal/mol)	B at equilibrium (%)
O=CCCO	OC=CCO	8.1	8.3	<1
O=CCc1cccs1	OC=Cc1cccs1	3.9	4.8	<1
S=CCC1CC1	SC=CC1CC1	-1.6	-1.5	93
S=CCc1ccccc1	SC=Cc1ccccc1	-3.4	-3.7	>99
C=C(O)C=CN	CC(=O)CC=N	-8.0	-9.3	>99
CC(=O)C=CN	CC(=O)CC=N	9.7	9.1	<1
CC(O)=CC=N	CC(=O)CC=N	3.8	2.0	3
C=C(O)CC=N	CC(=O)CC=N	-10.0	-11.1	>99
C=C(O)OC=N	CC(=O)OC=N	-21.7	-23.1	>99